# Effects of one substituent (computed, gas phase, 298.15 K, ±0.4 kcal/mol)

## Bond dissociation enthalpy

substituent: molecule; product; bond dissociation enthalpy (kcal/mol)
bromo: C=CCCCBr; C=CC[CH]CBr + [H]; 96.5
dimethylphosphino: C=CCCCP(C)C; C=CC[CH]CP(C)C + [H]; 97.3
methylthio: C=CCCCSC; C=CC[CH]CSC + [H]; 97.5
methylsulfonyl: C=CCCCS(C)(=O)=O; C=CC[CH]CS(C)(=O)=O + [H]; 98.0
mercapto: C=CCCCS; C=CC[CH]CS + [H]; 98.1
dimethoxyphosphoryl: C=CCCCP(=O)(OC)OC; C=CC[CH]CP(=O)(OC)OC + [H]; 98.4
chloro: C=CCCCCl; C=CC[CH]CCl + [H]; 98.5
tert-butyl: C=CCCCC(C)(C)C; C=CC[CH]CC(C)(C)C + [H]; 98.6
isopropyl: C=CCCCC(C)C; C=CC[CH]CC(C)C + [H]; 98.6
hydroxymethyl: C=CCCCCO; C=CC[CH]CCO + [H]; 99.0
H: C=CCCC; C=CC[CH]C + [H]; 99.0
aminomethyl: C=CCCCCN; C=CC[CH]CCN + [H]; 99.1
dimethylamino: C=CCCCN(C)C; C=CC[CH]CN(C)C + [H]; 99.2
ethyl: C=CCCCCC; C=CC[CH]CCC + [H]; 99.2
methyl: C=CCCCC; C=CC[CH]CC + [H]; 99.3
benzyl: C=CCCCCc1ccccc1; C=CC[CH]CCc1ccccc1 + [H]; 99.3
amino: C=CCCCN; C=CC[CH]CN + [H]; 99.3
2-oxopropyl: C=CCCCCC(C)=O; C=CC[CH]CCC(C)=O + [H]; 99.3
cyclopropyl: C=CCCCC1CC1; C=CC[CH]CC1CC1 + [H]; 99.4
phenyl: C=CCCCc1ccccc1; C=CC[CH]Cc1ccccc1 + [H]; 99.5
vinyl: C=CCCCC=C; C=CC[CH]CC=C + [H]; 99.5
acetamido: C=CCCCNC(C)=O; C=CC[CH]CNC(C)=O + [H]; 99.7
hydroperoxy: C=CCCCOO; C=CC[CH]COO + [H]; 99.7
formyl: C=CCCCC=O; C=CC[CH]CC=O + [H]; 99.7
hydroxy: C=CCCCO; C=CC[CH]CO + [H]; 99.8
nitro: C=CCCC[N+](=O)[O-]; C=CC[CH]C[N+](=O)[O-] + [H]; 99.8
methoxycarbonyl: C=CCCCC(=O)OC; C=CC[CH]CC(=O)OC + [H]; 99.9
acetyl: C=CCCCC(C)=O; C=CC[CH]CC(C)=O + [H]; 99.9
trifluoromethyl: C=CCCCC(F)(F)F; C=CC[CH]CC(F)(F)F + [H]; 99.9
carbamoyl: C=CCCCC(N)=O; C=CC[CH]CC(N)=O + [H]; 100.0
carboxy: C=CCCCC(=O)O; C=CC[CH]CC(=O)O + [H]; 100.0
nitrosooxy: C=CCCCON=O; C=CC[CH]CON=O + [H]; 100.2
acetoxy: C=CCCCOC(C)=O; C=CC[CH]COC(C)=O + [H]; 100.2
methoxy: C=CCCCOC; C=CC[CH]COC + [H]; 100.4
fluoro: C=CCCCF; C=CC[CH]CF + [H]; 100.5
peroxycarboxy: C=CCCCC(=O)OO; C=CC[CH]CC(=O)OO + [H]; 100.5
cyano: C=CCCCC#N; C=CC[CH]CC#N + [H]; 100.6
ethynyl: C#CCCCC=C; C#CC[CH]CC=C + [H]; 100.7

## Proton affinity

substituent: molecule; product; proton affinity (kcal/mol)
nitro: CNC[N+](=O)[O-]; C[NH2+]C[N+](=O)[O-]; 201.5
cyano: CNCC#N; C[NH2+]CC#N; 205.4
fluoro: CNCF; C[NH2+]CF; 207.0
bromo: CNCBr; C[NH2+]CBr; 207.9
chloro: CNCCl; C[NH2+]CCl; 208.4
trifluoromethyl: CNCC(F)(F)F; C[NH2+]CC(F)(F)F; 210.8
methylsulfonyl: CNCS(C)(=O)=O; C[NH2+]CS(C)(=O)=O; 213.3
mercapto: CNCS; C[NH2+]CS; 217.0
hydroxy: CNCO; C[NH2+]CO; 217.9
acetoxy: CNCOC(C)=O; C[NH2+]COC(C)=O; 218.7
ethynyl: C#CCNC; C#CC[NH2+]C; 219.3
formyl: CNCC=O; C[NH2+]CC=O; 219.6
carboxy: CNCC(=O)O; C[NH2+]CC(=O)O; 219.9
methoxy: CNCOC; C[NH2+]COC; 220.1
methylthio: CNCSC; C[NH2+]CSC; 220.9
H: CNC; C[NH2+]C; 222.1
methoxycarbonyl: CNCC(=O)OC; C[NH2+]CC(=O)OC; 223.2
vinyl: C=CCNC; C=CC[NH2+]C; 224.2
acetyl: CNCC(C)=O; C[NH2+]CC(C)=O; 224.4
carbamoyl: CNCC(N)=O; C[NH2+]CC(N)=O; 224.5
methyl: CCNC; CC[NH2+]C; 225.0
dimethylamino: CNCN(C)C; C[NH2+]CN(C)C; 226.1
ethyl: CCCNC; CCC[NH2+]C; 226.2
amino: CNCN; C[NH2+]CN; 226.5
hydroxymethyl: CNCCO; C[NH2+]CCO; 226.9
isopropyl: CNCC(C)C; C[NH2+]CC(C)C; 227.2
cyclopropyl: CNCC1CC1; C[NH2+]CC1CC1; 227.2
phenyl: CNCc1ccccc1; C[NH2+]Cc1ccccc1; 227.3
tert-butyl: CNCC(C)(C)C; C[NH2+]CC(C)(C)C; 228.2
acetamido: CNCNC(C)=O; C[NH2+]CNC(C)=O; 228.4
benzyl: CNCCc1ccccc1; C[NH2+]CCc1ccccc1; 229.5
aminomethyl: CNCCN; C[NH2+]CCN; 232.7